**Tautomers, computed (gas phase, 298.15 K, machine-learned potential, ±0.3 kcal/mol)**

| tautomer A | tautomer B | ΔH (A to B) (kcal/mol) | ΔG (A to B) (kcal/mol) | B at equilibrium (%) |
| --- | --- | --- | --- | --- |
| O=CCC(F)(F)F | OC=CC(F)(F)F | 6.7 | 7.5 | <1 |